Calculated isomers (isolated molecules, 298.15 K, ±0.011 eV)

C15H19N3O3S

isomer	enthalpy above the lowest of these (eV)
CC(C)(C)c1cnc(CS[C@@H]2CO[C@@H](C(=O)O)C2)c(C#N)n1	0.000
CC(C)(C)c1cnc(CS[C@@H]2CO[C@H](C(=O)O)C2)c(C#N)n1	0.132

C5H10BrOP

isomer	enthalpy above the lowest of these (eV)
CP(C)/C=C\[C@@H](O)Br	0.000
CP(C)/C=C/[C@@H](O)Br	0.020